Tautomeric equilibria (calculated, gas phase, 298.15 K, ±0.4 to 1 kcal/mol)

tautomer A: tautomer B | ΔH (A to B) (kcal/mol) | ΔG (A to B) (kcal/mol) | B at equilibrium (%)
N=c1s[nH]nc1[N+](=O)[O-]: Nc1snnc1[N+](=O)[O-] | -20.8 | -20.9 | >99
N=C1SN=NC1[N+](=O)[O-]: Nc1snnc1[N+](=O)[O-] | -22.6 | -22.4 | >99
N=C1SN=NC1=[N+]([O-])O: Nc1snnc1[N+](=O)[O-] | -15.8 | -16.8 | >99
O=[N+]([O-])c1ncc2ccn(C(O)=C(Br)C(F)F)c2n1: O=C(C(Br)C(F)F)n1ccc2cnc([N+](=O)[O-])nc21 | -17.1 | -17.1 | >99
O=S(=O)(Nc1nncc(F)n1)C(=C(O)n1cnnc1)c1conn1: O=C(C(c1conn1)S(=O)(=O)Nc1nncc(F)n1)n1cnnc1 | -7.9 | -8.3 | >99
O=S(=O)(N=c1nc(F)cn[nH]1)C(=C(O)n1cnnc1)c1conn1: O=C(C(c1conn1)S(=O)(=O)Nc1nncc(F)n1)n1cnnc1 | -7.5 | -9.0 | >99
O=S(=O)(N=c1nncc(F)[nH]1)C(=C(O)n1cnnc1)c1conn1: O=C(C(c1conn1)S(=O)(=O)Nc1nncc(F)n1)n1cnnc1 | -24.9 | -25.7 | >99
O=C(C(c1conn1)S(=O)(=O)N=c1nc(F)cn[nH]1)n1cnnc1: O=C(C(c1conn1)S(=O)(=O)Nc1nncc(F)n1)n1cnnc1 | -2.6 | -2.9 | >99
O=S(=O)(Nc1ccccc1)C1CC1=C(O)C1CC1: O=C(C1CC1)C1CC1S(=O)(=O)Nc1ccccc1 | -23.2 | -23.4 | >99
O=S(=O)(Nc1ccccc1)C1CC1C(O)=C1CC1: O=C(C1CC1)C1CC1S(=O)(=O)Nc1ccccc1 | -23.0 | -22.9 | >99
OC(=C1CCC(Br)C1)C1CCCCN(CC(F)(F)F)C1: O=C(C1CCC(Br)C1)C1CCCCN(CC(F)(F)F)C1 | -9.0 | -9.6 | >99
OC(=C1CCCCN(CC(F)(F)F)C1)C1CCC(Br)C1: O=C(C1CCC(Br)C1)C1CCCCN(CC(F)(F)F)C1 | -11.3 | -11.7 | >99
OC(=C1CCC1)N(c1ccccc1)C(F)F: O=C(C1CCC1)N(c1ccccc1)C(F)F | -24.3 | -24.2 | >99